Calculated proton affinities (gas phase, 298.15 K, ±2 kJ/mol)

NCC(=O)NCC(=O)O

| ion formed | atom | proton affinity (kJ/mol) |
| --- | --- | --- |
| [NH3+]CC(=O)NCC(=O)O | N | 916.1 |
| NCC(=[OH+])NCC(=O)O | O | 913.5 |

NC(=O)CCC(=O)[SiH3]

| ion formed | atom | proton affinity (kJ/mol) |
| --- | --- | --- |
| NC(=[OH+])CCC(=O)[SiH3] | O | 920.4 |

O=C(Oc1ccccc1)c1cocn1

| ion formed | atom | proton affinity (kJ/mol) |
| --- | --- | --- |
| O=C(Oc1ccccc1)c1coc[nH+]1 | N | 880.4 |
| [OH+]=C(Oc1ccccc1)c1cocn1 | O | 861.0 |
| O=C([OH+]c1ccccc1)c1cocn1 | O | 788.9 |

COC1CN(NC(C)=O)CCO1

| ion formed | atom | proton affinity (kJ/mol) |
| --- | --- | --- |
| COC1C[NH+](NC(C)=O)CCO1 | N | 943.7 |
| COC1CN(NC(C)=[OH+])CCO1 | O | 927.4 |
| C[OH+]C1CN(NC(C)=O)CCO1 | O | 850.5 |

CS(=O)(=O)c1cccc(OCC(=O)O)c1

| ion formed | atom | proton affinity (kJ/mol) |
| --- | --- | --- |
| CS(=O)(=[OH+])c1cccc(OCC(=O)O)c1 | O | 833.2 |
| CS(=O)(=O)c1cccc(OCC(O)=[OH+])c1 | O | 797.4 |
| CS(=O)(=O)c1cccc([OH+]CC(=O)O)c1 | O | 779.6 |

COC(=O)C=C(O)CC(F)(F)F

| ion formed | atom | proton affinity (kJ/mol) |
| --- | --- | --- |
| COC(=[OH+])C=C(O)CC(F)(F)F | O | 841.7 |
| C[OH+]C(=O)C=C(O)CC(F)(F)F | O | 751.8 |